Conformers, computed (isolated molecules, atoms numbered as in the SMILES, hydrogens last, machine-learned potential, ±0.1 kcal/mol)

C#C/C=C/C=C\C=C\F:

conformer	shape	energy above the lowest (kcal/mol)
1	C3-C4-C5-C6 -180°; C5-C6-C7-C8 180°	0.00
2	C3-C4-C5-C6 -174°; C5-C6-C7-C8 43°	2.96
3	C3-C4-C5-C6 -39°; C5-C6-C7-C8 175°	3.43

C#C/C=C/C=C/C=C/N:

conformer	shape	energy above the lowest (kcal/mol)
1	C3-C4-C5-C6 180°; C5-C6-C7-C8 180°; C7-C8-N9-H17 154°	0.00
2	C3-C4-C5-C6 180°; C5-C6-C7-C8 26°; C7-C8-N9-H17 -149°	3.12
3	C3-C4-C5-C6 -27°; C5-C6-C7-C8 -30°; C7-C8-N9-H17 148°	6.23

C#C/C=C/C=C/C=C\N:

conformer	shape	energy above the lowest (kcal/mol)
1	C3-C4-C5-C6 180°; C5-C6-C7-C8 178°; C7-C8-N9-H17 -22°	0.00
2	C3-C4-C5-C6 178°; C5-C6-C7-C8 -27°; C7-C8-N9-H17 -155°	1.31
3	C3-C4-C5-C6 -26°; C5-C6-C7-C8 178°; C7-C8-N9-H17 -157°	3.32

C#C/C=C/C=C\C=C/N:

conformer	shape	energy above the lowest (kcal/mol)
1	C3-C4-C5-C6 -180°; C5-C6-C7-C8 -177°; C7-C8-N9-H17 23°	0.00
2	C3-C4-C5-C6 178°; C5-C6-C7-C8 -48°; C7-C8-N9-H17 -16°	1.26
3	C3-C4-C5-C6 -32°; C5-C6-C7-C8 171°; C7-C8-N9-H17 -24°	3.26
4	C3-C4-C5-C6 -17°; C5-C6-C7-C8 -37°; C7-C8-N9-H17 169°	3.87

C#C/C=C/C=C\C=C\N:

conformer	shape	energy above the lowest (kcal/mol)
1	C3-C4-C5-C6 -179°; C5-C6-C7-C8 179°; C7-C8-N9-H17 153°	0.00
2	C3-C4-C5-C6 -172°; C5-C6-C7-C8 38°; C7-C8-N9-H17 -149°	3.26
3	C3-C4-C5-C6 36°; C5-C6-C7-C8 -178°; C7-C8-N9-H17 154°	3.45
4	C3-C4-C5-C6 -171°; C5-C6-C7-C8 38°; C7-C8-N9-H17 157°	3.50

C#C/C=C/C=C\C=C/N(C)C:

conformer	shape	energy above the lowest (kcal/mol)
1	C3-C4-C5-C6 180°; C5-C6-C7-C8 176°; C7-C8-N9-C10 3°	0.00
2	C3-C4-C5-C6 -177°; C5-C6-C7-C8 47°; C7-C8-N9-C10 -151°	1.91
3	C3-C4-C5-C6 31°; C5-C6-C7-C8 -171°; C7-C8-N9-C10 -155°	3.22